## Reaction enthalpies from bond strengths, computed (gas phase, 298.15 K, bond dissociation enthalpies in kJ/mol, from a machine-learned potential, ±2 kJ/mol)

COc1ccc(COC(=N)CCO)cc1 + Cl (hydrogen chloride) -> COc1ccc(COC(=N)C(Cl)CO)cc1 + [H][H] (hydrogen): ΔH 67.6 kJ/mol
  broken: C-H in COc1ccc(COC(=N)CCO)cc1 394.6, Cl-H in Cl (hydrogen chloride) 431.1
  formed: C-Cl in COc1ccc(COC(=N)C(Cl)CO)cc1 322.7, H-H in [H][H] (hydrogen) 435.4

CP(C)COC(=N)Cc1ccccc1 + N (ammonia) -> NCc1ccccc1 (aminomethylbenzene) + CP(C)COC=N: ΔH 67.2 kJ/mol
  broken: C-C in CP(C)COC(=N)Cc1ccccc1 345.7, N-H in N (ammonia) 448.6
  formed: C-N in NCc1ccccc1 (aminomethylbenzene) 305.6, C-H in CP(C)COC=N 421.5

CS(=O)(=O)COC(=N)CCl + Cl (hydrogen chloride) -> ClCCl (dichloromethane) + CS(=O)(=O)COC=N: ΔH 61.6 kJ/mol
  broken: C-C in CS(=O)(=O)COC(=N)CCl 390.1, Cl-H in Cl (hydrogen chloride) 431.1
  formed: C-Cl in ClCCl (dichloromethane) 329.8, C-H in CS(=O)(=O)COC=N 429.8

CSCC(=N)OCCCO + Cl (hydrogen chloride) -> OCCl + CCOC(=N)CSC: ΔH 35.1 kJ/mol
  broken: C-C in CSCC(=N)OCCCO 381.6, Cl-H in Cl (hydrogen chloride) 431.1
  formed: C-Cl in OCCl 348.1, C-H in CCOC(=N)CSC 429.5